Isomers (computed, isolated molecules, 298.15 K)

C8H13FO2 (±0.009 eV)

isomer: enthalpy above the lowest of these (eV)
- CC(=O)O[C@@H]1CC[C@@H](F)CC1: 0.013
- CC(=O)O[C@@H]1CC[C@H](F)CC1: 0.000

C10H11NO (±0.02 eV)

- O=C1NC[C@H]1Cc1ccccc1: 0.072
- Cc1ccc([C@H]2CNC2=O)cc1: 0.043
- O=C1C[C@H](Cc2ccccc2)N1: 0.000

C4H6FNO2 (±0.008 eV)

- O=C[C@H]1CN[C@@H](F)O1: 0.022
- O=C[C@H]1CN[C@H](F)O1: 0.000